## Enthalpies of isomers, computed (isolated molecules, 298.15 K, ±1.3 kJ/mol)

### C6H11N

isomer	enthalpy above the lowest of these (kJ/mol)
C=C/C=C/N(C)C	0
C=C/C=C\N(C)C	20

### C15H23N3O2S

isomer	enthalpy above the lowest of these (kJ/mol)
O=S(=O)(Nc1cccnn1)[C@@H]1CCC[C@H]2CCCCC[C@H]21	0
O=S(=O)(Nc1cccnn1)[C@@H]1CCC[C@@H]2CCCCC[C@@H]21	5
O=S(=O)(Nc1cccnn1)[C@@H]1CCC[C@@H]2CCCCC[C@H]21	5
O=S(=O)(Nc1cccnn1)[C@@H]1CCC[C@H]2CCCCC[C@@H]21	6

### C16H25N3

isomer	enthalpy above the lowest of these (kJ/mol)
C[C@@H](c1cc[nH]n1)[C@@H]1CCC[C@H]2[C@H]3CNCC[C@H]3[C@@H]12	0
C[C@@H](c1cc[nH]n1)[C@H]1CCC[C@@H]2[C@@H]3CNCC[C@@H]3[C@H]21	9
C[C@@H](c1cc[nH]n1)[C@@H]1CCC[C@H]2[C@H]3CNCC[C@H]3[C@H]12	11
C[C@@H](c1cc[nH]n1)[C@@H]1CCC[C@@H]2[C@@H]3CNCC[C@H]3[C@H]21	124

### C12H12N6O3S

isomer	enthalpy above the lowest of these (kJ/mol)
C[C@@H]1CS[C@H](N(C(=O)c2cncnc2)C(=O)c2nnon2)C1	0
C[C@@H]1CS[C@@H](N(C(=O)c2cncnc2)C(=O)c2nnon2)C1	3